**Conformers, computed (gas phase, atoms numbered as in the SMILES, hydrogens last, machine-learned potential, ±0.1 kcal/mol)**

**O=C(CCC(=O)[C@]12NCC[C@H]1OCCS[C@@H]2[N+](=O)[O-])[C@H]1COCO1**

conformer	shape	energy above the lowest (kcal/mol)
1	O1-C2-C3-C4 3°; C2-C3-C4-C5 -171°; C3-C4-C5-O6 27°; C4-C5-C7-N8 -29°; S15-C16-N17-O18 -38°	0.00
2	O1-C2-C3-C4 -2°; C2-C3-C4-C5 178°; C3-C4-C5-O6 -78°; C4-C5-C7-N8 -31°; S15-C16-N17-O18 146°; hydrogen bond N8-H···O18 2.29 Å	0.79
3	O1-C2-C3-C4 -30°; C2-C3-C4-C5 -65°; C3-C4-C5-O6 -25°; C4-C5-C7-N8 -79°; S15-C16-N17-O18 180°	0.86
4	O1-C2-C3-C4 11°; C2-C3-C4-C5 -173°; C3-C4-C5-O6 13°; C4-C5-C7-N8 -16°; S15-C16-N17-O18 -72°	3.53
5	O1-C2-C3-C4 11°; C2-C3-C4-C5 -177°; C3-C4-C5-O6 22°; C4-C5-C7-N8 -39°; S15-C16-N17-O18 -42°	4.75

**O=C(CCC(=O)[C@]12NCC[C@H]1OCCS[C@@H]2[N+](=O)[O-])[C@@H]1COCO1**

conformer	shape	energy above the lowest (kcal/mol)
1	O1-C2-C3-C4 -1°; C2-C3-C4-C5 168°; C3-C4-C5-O6 -37°; C4-C5-C7-N8 175°; S15-C16-N17-O18 -72°; hydrogen bond N8-H···O6 2.03 Å	0.00
2	O1-C2-C3-C4 -3°; C2-C3-C4-C5 171°; C3-C4-C5-O6 -34°; C4-C5-C7-N8 175°; S15-C16-N17-O18 -71°; hydrogen bond N8-H···O6 2.04 Å	0.16
3	O1-C2-C3-C4 -13°; C2-C3-C4-C5 -63°; C3-C4-C5-O6 -13°; C4-C5-C7-N8 -32°; S15-C16-N17-O18 129°	0.53
4	O1-C2-C3-C4 -1°; C2-C3-C4-C5 -70°; C3-C4-C5-O6 -22°; C4-C5-C7-N8 -77°; S15-C16-N17-O18 -19°	0.90
5	O1-C2-C3-C4 14°; C2-C3-C4-C5 63°; C3-C4-C5-O6 34°; C4-C5-C7-N8 -45°; S15-C16-N17-O18 -133°	0.97

**O=C(CCC(=O)[C@]12NCC[C@@H]1OCCS[C@H]2[N+](=O)[O-])[C@H]1COCO1**

conformer	shape	energy above the lowest (kcal/mol)
1	O1-C2-C3-C4 12°; C2-C3-C4-C5 63°; C3-C4-C5-O6 19°; C4-C5-C7-N8 131°; S15-C16-N17-O18 -114°	0.00
2	O1-C2-C3-C4 5°; C2-C3-C4-C5 -65°; C3-C4-C5-O6 -31°; C4-C5-C7-N8 175°; S15-C16-N17-O18 68°	0.33
3	O1-C2-C3-C4 -31°; C2-C3-C4-C5 -59°; C3-C4-C5-O6 -17°; C4-C5-C7-N8 -85°; S15-C16-N17-O18 -119°	2.81
4	O1-C2-C3-C4 23°; C2-C3-C4-C5 63°; C3-C4-C5-O6 12°; C4-C5-C7-N8 -178°; S15-C16-N17-O18 -170°	2.88
5	O1-C2-C3-C4 -21°; C2-C3-C4-C5 -68°; C3-C4-C5-O6 -14°; C4-C5-C7-N8 10°; S15-C16-N17-O18 -117°	3.25

**CC(=O)C(=O)/C=C\[C@H](O)Oc1ccccc1**

conformer	shape	energy above the lowest (kcal/mol)
1	C1-C2-C4-O5 9°; C2-C4-C6-C7 160°; C6-C7-C8-O9 57°; C7-C8-O9-H23 -58°; C7-C8-O10-C11 -160°; hydrogen bond O9-H···O5 1.81 Å	0.00
2	C1-C2-C4-O5 5°; C2-C4-C6-C7 157°; C6-C7-C8-O9 60°; C7-C8-O9-H23 -58°; C7-C8-O10-C11 -161°; hydrogen bond O9-H···O5 1.83 Å	0.01
3	C1-C2-C4-O5 8°; C2-C4-C6-C7 162°; C6-C7-C8-O9 56°; C7-C8-O9-H23 -57°; C7-C8-O10-C11 -160°; hydrogen bond O9-H···O5 1.80 Å	0.02
4	C1-C2-C4-O5 -29°; C2-C4-C6-C7 -43°; C6-C7-C8-O9 -36°; C7-C8-O9-H23 -60°; C7-C8-O10-C11 -164°	1.03
5	C1-C2-C4-O5 35°; C2-C4-C6-C7 36°; C6-C7-C8-O9 159°; C7-C8-O9-H23 169°; C7-C8-O10-C11 -175°	1.18

**CC(C)(C)CC(=N)C=O**

conformer	shape	energy above the lowest (kcal/mol)
1	C1-C2-C5-C6 -176°; C2-C5-C6-N7 -86°; C5-C6-C8-O9 4°	0.00
2	C1-C2-C5-C6 62°; C2-C5-C6-N7 0°; C5-C6-C8-O9 0°	2.62

**C[S@](=O)CC(N)=S**

conformer	shape	energy above the lowest (kcal/mol)
1	C1-S2-C4-C5 54°; S2-C4-C5-N6 55°; C4-C5-N6-H13 -16°; hydrogen bond N6-H···O3 1.97 Å	0.00
2	C1-S2-C4-C5 177°; S2-C4-C5-N6 -51°; C4-C5-N6-H13 10°; hydrogen bond N6-H···O3 2.01 Å	1.91
3	C1-S2-C4-C5 -68°; S2-C4-C5-N6 -62°; C4-C5-N6-H13 178°	5.25
4	C1-S2-C4-C5 -58°; S2-C4-C5-N6 117°; C4-C5-N6-H13 8°	6.06
5	C1-S2-C4-C5 -180°; S2-C4-C5-N6 43°; C4-C5-N6-H13 -11°	7.35